Enthalpies of isomers (computed, isolated molecules, 298.15 K, ±1.2 kJ/mol):

C16H20F2N2O2

isomer,enthalpy above the lowest of these (kJ/mol)
CO[C@@H]1CCc2c1cnc(C(=O)C[C@H]1CCNC1)c2C(F)F,4.6
CO[C@@H]1CCc2c1cnc(C(=O)C[C@@H]1CCNC1)c2C(F)F,0.0

C6H7F3O2

isomer,enthalpy above the lowest of these (kJ/mol)
COC(=O)/C=C(/C)C(F)(F)F,20.2
COC(=O)/C=C(\C)C(F)(F)F,0.0

C9H13N5

isomer,enthalpy above the lowest of these (kJ/mol)
c1nnnc2c1N[C@@H]1NCCCC[C@H]21,0.0
c1nnnc2c1N[C@@H]1NCCCC[C@@H]21,9.7

C14H24NO2PS

isomer,enthalpy above the lowest of these (kJ/mol)
CP(C)[C@@H]1CCC[C@@H]2C[C@H]3SNC[C@@]3(C(=O)O)[C@@H]2C1,12.8
CP(C)[C@@H]1CCC[C@@H]2C[C@@H]3SNC[C@@]3(C(=O)O)[C@H]2C1,72.3
CP(C)[C@@H]1CCC[C@@H]2C[C@@H]3SNC[C@]3(C(=O)O)[C@H]2C1,13.6
CP(C)[C@@H]1CCC[C@@H]2C[C@H]3SNC[C@@]3(C(=O)O)[C@H]2C1,0.0

C20H30N2S

isomer,enthalpy above the lowest of these (kJ/mol)
C#C[C@@H]1[C@H]2CCCC[C@@H]2CC[C@@H]1SC[C@H](C#C)N1CCCNC1,20.1
C#C[C@@H]1[C@@H]2CCCC[C@@H]2CC[C@@H]1SC[C@H](C#C)N1CCCNC1,18.0
C#C[C@@H]1[C@@H]2CCCC[C@H]2CC[C@@H]1SC[C@H](C#C)N1CCCNC1,0.0
C#C[C@@H]1[C@H]2CCCC[C@@H]2CC[C@H]1SC[C@H](C#C)N1CCCNC1,1.5

C4H6ClFO

isomer,enthalpy above the lowest of these (kJ/mol)
FCCO/C=C/Cl,2.7
FCCO/C=C\Cl,0.0

C9H11BrClN3O2S

isomer,enthalpy above the lowest of these (kJ/mol)
CS(=O)(=O)[C@@H]1C[C@H]2Cc3c(Cl)n[nH]c3[C@@]2(Br)N1,2.2
CS(=O)(=O)[C@@H]1C[C@H]2Cc3c(Cl)n[nH]c3[C@]2(Br)N1,43.4
CS(=O)(=O)[C@@H]1C[C@@H]2Cc3c(Cl)n[nH]c3[C@@]2(Br)N1,51.0
CS(=O)(=O)[C@@H]1C[C@@H]2Cc3c(Cl)n[nH]c3[C@]2(Br)N1,0.0

C16H23FN2O2S

isomer,enthalpy above the lowest of these (kJ/mol)
CC(C)(C)[C@@H]1NO[C@H](F)[C@@H]1NC(=O)CCSc1ccccc1,15.3
CC(C)(C)[C@@H]1NO[C@@H](F)[C@@H]1NC(=O)CCSc1ccccc1,0.0
CC(C)(C)[C@@H]1NO[C@@H](F)[C@H]1NC(=O)CCSc1ccccc1,0.8
CC(C)(C)[C@@H]1NO[C@H](F)[C@H]1NC(=O)CCSc1ccccc1,7.7